Vibrations, computed (isolated molecules, harmonic):

Nc1ccc(-c2cccc(C[C@@H]3CO3)c2)cc1, C15H15NO

Frequencies (harmonic, cm-1): 26, 46, 56, 71, 101, 116, 185, 254, 263, 277, 298, 313, 339, 381, 418, 424, 448, 475, 524, 560, 576, 627, 634, 658, 708, 721, 741, 788, 806, 830, 831, 849, 862, 888, 921, 928, 942, 959, 965, 976, 991, 1016, 1031, 1068, 1092, 1097, 1107, 1121, 1146, 1161, 1173, 1186, 1202, 1213, 1240, 1287, 1295, 1307, 1311, 1326, 1345, 1350, 1360, 1447, 1451, 1472, 1481, 1521, 1533, 1563, 1623, 1636, 1653, 1656, 1674, 3040, 3089, 3111, 3132, 3169, 3170, 3171, 3182, 3183, 3188, 3190, 3199, 3206, 3567, 3670
Zero-point energy: 166.1 kcal/mol
Entropy at 298.15 K (vibrations below 60 cm^-1 counted as 60): 510.1 J/(mol K)
Rotational constants (GHz): 0.835, 0.244, 0.193

c1nncc2c[nH]cc12, C6H5N3

Frequencies (harmonic, cm-1): 195, 208, 384, 437, 568, 580, 605, 615, 659, 691, 770, 787, 788, 913, 918, 928, 941, 955, 1087, 1144, 1239, 1272, 1298, 1325, 1358, 1439, 1483, 1504, 1523, 1565, 1656, 3171, 3172, 3278, 3280, 3668
Zero-point energy: 66.3 kcal/mol
Entropy at 298.15 K (vibrations below 60 cm^-1 counted as 60): 323.1 J/(mol K)
Rotational constants (GHz): 4.179, 1.619, 1.167

C[C@@]12CSC[C@@H](N)[C@@H]1[C@@H]1CCCCC[C@H]1C2, C14H25NS

Frequencies (harmonic, cm-1): 68, 83, 130, 155, 165, 190, 213, 223, 248, 267, 280, 288, 299, 322, 349, 350, 386, 408, 411, 448, 474, 515, 525, 589, 637, 700, 733, 745, 771, 786, 803, 822, 841, 870, 880, 894, 913, 924, 936, 964, 967, 984, 1009, 1030, 1048, 1057, 1068, 1085, 1095, 1100, 1115, 1134, 1148, 1155, 1176, 1190, 1196, 1218, 1234, 1242, 1255, 1273, 1279, 1296, 1298, 1314, 1321, 1326, 1341, 1342, 1350, 1361, 1376, 1382, 1391, 1393, 1396, 1402, 1408, 1412, 1426, 1462, 1470, 1486, 1488, 1492, 1494, 1496, 1502, 1510, 1516, 1664, 3002, 3009, 3012, 3012, 3016, 3018, 3024, 3026, 3028, 3028, 3041, 3044, 3054, 3059, 3061, 3066, 3068, 3071, 3077, 3095, 3100, 3115, 3123, 3483, 3566
Zero-point energy: 235.8 kcal/mol
Entropy at 298.15 K (vibrations below 60 cm^-1 counted as 60): 501.1 J/(mol K)
Rotational constants (GHz): 0.834, 0.342, 0.303